Calculated enthalpies of isomers (gas phase, 298.15 K)

C8H14N2O (±0.009 eV):

isomer,relative enthalpy (eV)
C=CC[C@H]1NC(=O)[C@H]1N(C)C,0.048
C=CC[C@H]1NC(=O)[C@@H]1N(C)C,0.000

C19H24N2O (±0.014 eV):

isomer,relative enthalpy (eV)
c1cc(CC[C@]23CCCC[C@@H]2OCNC3)c2cnccc2c1,0.072
c1cc(CC[C@]23CCCC[C@H]2OCNC3)c2cnccc2c1,0.000

C16H26N2O4S (±0.014 eV):

isomer,relative enthalpy (eV)
CO[C@]1(C)C[C@@H]2C[C@H](SC)[C@](C)(C#N)C[C@@]2(CO)[C@H]([N+](=O)[O-])C1,0.184
CO[C@]1(C)C[C@@H]2C[C@H](SC)[C@@](C)(C#N)C[C@]2(CO)[C@H]([N+](=O)[O-])C1,0.360
CO[C@]1(C)C[C@H]2C[C@H](SC)[C@](C)(C#N)C[C@@]2(CO)[C@@H]([N+](=O)[O-])C1,0.000
CO[C@]1(C)C[C@H]2C[C@H](SC)[C@@](C)(C#N)C[C@@]2(CO)[C@@H]([N+](=O)[O-])C1,0.144

C5H7ClN4O3 (±0.02 eV):

isomer,relative enthalpy (eV)
ONC[C@H](O)Oc1ncnc(Cl)n1,0.000
CC(=O)N[C@H](Cl)N(O)c1cnon1,1.990

C5H9N3O4S (±0.02 eV):

isomer,relative enthalpy (eV)
NC(=O)[C@H](C[N+](=O)[O-])C(=O)NCS,0.000
NC(=O)CNC(=O)[C@H](S)C[N+](=O)[O-],0.007

C12H8N4O2S (±0.04 eV):

isomer,relative enthalpy (eV)
O=C(O)c1cncc(Cc2nccc3ncsc23)n1,0.000
O=S(=O)(c1cccnn1)c1nccc2ncccc12,2.582

C8H7NO (±0.02 eV):

isomer,relative enthalpy (eV)
C#Cc1cnccc1OC,2.032
N#CCc1ccc(O)cc1,0.000
C#Cc1cc(CC=C)on1,3.582

C7H9N3O3 (±0.02 eV):

isomer,relative enthalpy (eV)
COc1cc(O)c(N)nc1/C=N\O,2.790
CC(=O)Nc1c[nH]c(OC(C)=O)n1,0.000
O=C(NCc1nnco1)[C@H]1C[C@H]1O,2.264
COc1ncnnc1OCC(C)=O,2.563